Computed positions (Å), displacements from the relaxed shape (Å), forces (kJ/mol/Å, ±0.9) and work on the way back, half of force times distance (kJ/mol), a distorted molecule. Atoms in the order of the SMILES, hydrogens last

## N#Cc1ccc([C@H]2NC(=O)[C@H]2N)cc1

{"atoms": ["N", "C", "C", "C", "C", "C", "C", "N", "C", "O", "C", "N", "C", "C", "H", "H", "H", "H", "H", "H", "H", "H", "H"],
 "positions": [[-5.165, -1.281, -0.274], [-4.0, -1.133, -0.16], [-2.723, -0.997, 0.027], [-1.76, -0.984, -1.021], [-0.359, -0.812, -0.75], [0.041, -0.458, 0.431], [1.49, -0.261, 0.604], [2.426, -0.691, -0.517], [2.719, 0.511, -1.016], [3.476, 0.957, -1.859], [2.01, 1.281, 0.318], [1.044, 2.136, -0.053], [-0.825, -0.187, 1.369], [-2.175, -0.587, 1.346], [-2.272, -1.189, -2.151], [0.167, -0.973, -1.671], [1.838, -0.475, 1.43], [2.648, -1.635, -0.877], [2.682, 1.622, 1.114], [1.335, 3.123, -0.18], [0.43, 1.967, -0.96], [-0.378, -0.096, 2.482], [-2.818, -0.431, 2.089]],
 "displacements": [[0.043, -0.065, -0.002], [0.071, -0.083, -0.032], [-0.061, -0.151, -0.02], [0.041, -0.025, 0.022], [0.079, -0.048, 0.117], [-0.037, 0.0, 0.041], [-0.05, -0.073, 0.006], [-0.008, -0.024, -0.067], [-0.078, -0.058, -0.094], [0.019, 0.03, 0.0], [0.001, 0.019, 0.101], [0.054, -0.098, 0.001], [-0.033, 0.161, -0.105], [-0.02, -0.049, 0.034], [-0.072, 0.011, -0.133], [-0.062, -0.118, 0.043], [-0.001, 0.019, -0.171], [-0.008, -0.039, -0.111], [-0.014, -0.036, 0.151], [-0.072, -0.005, 0.092], [0.009, 0.005, -0.116], [0.021, 0.012, 0.029], [0.01, 0.022, -0.063]],
 "forces": [[180.6, 28.6, 9.8], [-796.9, -123.6, -94.1], [829.0, 219.0, 212.2], [-192.2, -92.4, -170.9], [-470.4, -157.4, -582.4], [469.2, 27.6, -56.3], [-73.3, 335.9, -771.9], [-151.8, -162.8, 71.9], [246.9, 287.4, 205.5], [-124.5, -94.9, 9.9], [121.0, -424.6, -253.9], [-407.5, 409.2, -245.6], [-275.9, -86.8, 766.7], [216.1, -11.3, -549.7], [196.0, 49.7, 304.5], [104.4, 11.7, 27.3], [302.0, -268.1, 792.8], [-33.0, 91.7, 26.1], [-11.7, 5.5, -49.9], [-6.2, -106.7, 44.9], [199.2, -24.8, 250.6], [-106.2, 49.4, -247.7], [-214.7, 37.8, 300.0]],
 "work": [[-2.9], [21.7], [43.9], [4.7], [48.9], [9.8], [12.7], [-0.2], [27.6], [2.6], [16.8], [31.2], [42.7], [11.2], [27.0], [3.3], [70.5], [3.1], [3.8], [-2.6], [13.7], [4.4], [10.1]]}

Sum of the work: 404.1 kJ/mol. Energy above the relaxed shape: 400.1 kJ/mol